**Enthalpies of homolysis of CSCC(=O)CS, calculated (isolated molecules, 298.15 K, ±0.4 kcal/mol)**

| bond | radicals formed | enthalpy of homolysis (kcal/mol) |
| --- | --- | --- |
| C-H | [CH2]SCC(=O)CS + hydrogen atom, [H] | 94.7 |
| S-H | CSCC(=O)C[S] + hydrogen atom, [H] | 86.1 |
| C-H | CS[CH]C(=O)CS + hydrogen atom, [H] | 84.8 |
| C-H | CSCC(=O)[CH]S + hydrogen atom, [H] | 81.9 |
| C-C | CSC[C]=O + [CH2]S | 78.2 |
| C-C | [CH2]SC + O=[C]CS | 77.4 |
| C-S | methyl radical, [CH3] + O=C(C[S])CS | 75.3 |
| C-S | [CH2]C(=O)CSC + sulfanyl radical, [SH] | 68.6 |
| C-S | C[S] + [CH2]C(=O)CS | 68.1 |